Enthalpies of isomers, computed (isolated molecules, 298.15 K)

C10H8N2O (±0.2 kcal/mol)

isomer: ΔH relative to the lowest isomer listed (kcal/mol)
- CC(=O)/N=C/c1ccc(C#N)cc1: 0.0
- CC(=O)/N=C\c1ccc(C#N)cc1: 3.7

C11H11FO2 (±0.2 kcal/mol)

- COCC(=O)/C=C/c1ccc(F)cc1: 0.0
- COCC(=O)/C=C\c1ccc(F)cc1: 5.1

C8H11N4O3P (±0.3 kcal/mol)

- CP(C)c1ncc(N)c(C(=O)O/C=N\O)n1: 0.0
- CP(C)c1ncc(N)c(C(=O)O/C=N/O)n1: 1.4

C11H19N (±0.5 kcal/mol)

- C1CC[C@H]2[C@H](C1)C[C@@H]1CNC[C@@H]12: 0.0
- C1CC[C@H]2C[C@@H]3NCC[C@]23CC1: 19.2
- C1CC[C@H]2[C@@H]3NCCC[C@]23CC1: 24.1

C7H10O2 (±0.19 kcal/mol)

- O=CCO/C=C/C1CC1: 0.0
- O=CCO/C=C\C1CC1: 0.4

C11H18O (±0.2 kcal/mol)

- C=C[C@H](CO)C[C@H](C=C)C1CC1: 0.0
- C=C[C@H](CO)C[C@@H](C=C)C1CC1: 0.6

C13H13F3O (±0.3 kcal/mol)

- Cc1ccc(/C=C/[C@H]2C[C@@H]2OC(F)(F)F)cc1: 0.0
- Cc1ccc(/C=C/[C@H]2C[C@H]2OC(F)(F)F)cc1: 0.4
- Cc1ccc(/C=C\[C@H]2C[C@@H]2OC(F)(F)F)cc1: 1.5
- Cc1ccc(/C=C\[C@H]2C[C@H]2OC(F)(F)F)cc1: 1.7

C8H7NS (±0.5 kcal/mol)

- N#Cc1cscc1C1CC1: 0.0
- C#Cc1ccc(SC)nc1: 12.7
- C#Cc1ccnc(SC)c1: 13.2
- C#Cc1cccc(SC)n1: 13.6
- C#Cc1cncc(SC)c1: 17.0
- C#Cc1cnccc1SC: 17.4
- C#Cc1ccc(SC)cn1: 17.5
- C#Cc1ccncc1SC: 17.7